Electron affinities of radicals (computed, isolated molecules, 298.15 K, machine-learned potential, ±2 kJ/mol)

radical            anion               electron affinity (kJ/mol)
C#CC1CC(C[NH])CO1  C#CC1CC(C[NH-])CO1  103